Computed bond strengths (isolated molecules, 298.15 K, ±1.9 kJ/mol):

CC(C)(C)CC(O)CF:

bond	radicals formed	bond dissociation enthalpy (kJ/mol)
C-C	[CH3] + C[C](C)CC(O)CF	359
C-C	C[C](C)C + [CH2]C(O)CF	360
C-C	[CH2]C(C)(C)C + O[CH]CF	359
C-O	CC(C)(C)C[CH]CF + [OH]	398
C-C	CC(C)(C)C[CH]O + [CH2]F	370
C-F	[CH2]C(O)CC(C)(C)C + [F]	478
C-H	[CH2]C(C)(C)CC(O)CF + [H]	429
C-H	CC(C)(C)[CH]C(O)CF + [H]	416
C-H	CC(C)(C)C[C](O)CF + [H]	390
O-H	CC(C)(C)CC([O])CF + [H]	449
C-H	CC(C)(C)CC(O)[CH]F + [H]	424

NCC#CCBr:

bond	radicals formed	bond dissociation enthalpy (kJ/mol)
C-N	[NH2] + [CH2]C#CCBr	306
C-C	[CH2]N + [C]#CCBr	493
C-C	[C]#CCN + [CH2]Br	508
C-Br	[CH2]C#CCN + [Br]	238
N-H	[NH]CC#CCBr + [H]	425
C-H	N[CH]C#CCBr + [H]	335
C-H	NCC#C[CH]Br + [H]	368